Molecules in contact (computed, gas phase, best geometry found, against the relaxed molecules far apart, ±0.1 kcal/mol)

pair: interaction energy (kcal/mol)
- C with C1CO1: -1.5
- COC/C=C/S with CC: -2.3
- CC[C@@H](C)Cl with S: -3.1
- CCCC(F)F with CC(C)=O: -4.9
- CO with c1ccc2[nH]ccc2c1: -6.4
- COCSCF with OC=O: -7.2
- [SiH3]c1cnc[nH]1 with Cc1ccccc1: -7.8
- C[P@@H]C(=O)O with N#Cc1ccccc1: -8.3